Tautomers (calculated, gas phase, 298.15 K, ±2 kJ/mol):

tautomer A	tautomer B	ΔH (A to B) (kJ/mol)	ΔG (A to B) (kJ/mol)
CSN1CC(N(C)C)C=C1O	CSN1CC(N(C)C)CC1=O	-96.4	-97.5